**Acidities, calculated (isolated molecules, 298.15 K, ±2 kJ/mol)**

CC(C)CN(C)C(=O)CN:

ion formed: atom; deprotonation enthalpy (kJ/mol)
CC(C)CN(C)C(=O)[CH-]N: C; 1564.6
CC(C)CN(C)C(=O)C[NH-]: N; 1617.0

CC(C)CN(C)C(=O)CO:

CC(C)CN(C)C(=O)C[O-]: O; 1537.5
CC(C)CN(C)C(=O)[CH-]O: C; 1563.6

CC(C)CN(C)C(=O)CS(C)(=O)=O:

CC(C)CN(C)C(=O)[CH-]S(C)(=O)=O: C; 1455.4
[CH2-]S(=O)(=O)CC(=O)N(C)CC(C)C: C; 1514.9

CC(C)CN(C)C(=O)Cc1ccccc1:

CC(C)CN(C)C(=O)[CH-]c1ccccc1: C; 1501.6